**Computed vibrations of O=C(CN[C@H]1CSC[C@H](Cl)C1)n1nnc(/C(O)=N/O)n1, C9H13ClN6O3S (gas phase, harmonic)**

Vibrational wavenumbers, cm⁻¹: 14, 19, 32, 33, 52, 76, 92, 115, 131, 162, 190, 202, 218, 237, 252, 297, 310, 315, 347, 356, 375, 384, 431, 453, 485, 502, 536, 539, 567, 627, 663, 692, 714, 757, 778, 783, 788, 832, 842, 854, 864, 891, 952, 970, 984, 1002, 1026, 1039, 1064, 1099, 1117, 1124, 1161, 1182, 1187, 1203, 1225, 1237, 1256, 1263, 1273, 1288, 1311, 1323, 1339, 1344, 1367, 1367, 1394, 1398, 1423, 1455, 1464, 1468, 1485, 1490, 1524, 1605, 1714, 1847, 2951, 3028, 3042, 3049, 3054, 3097, 3101, 3104, 3118, 3130, 3503, 3749, 3858
Zero-point energy: 155.2 kcal/mol
Entropy at 298.15 K (vibrations below 60 cm^-1 counted as 60): 605.0 J/(mol K)
Rotational constants (GHz): 0.922, 0.082, 0.080